## Reaction enthalpies from bond strengths, calculated (gas phase, 298.15 K, bond dissociation enthalpies in kJ/mol, from a machine-learned potential, ±2 kJ/mol)

CSc1ccc(CO)[nH]1 + C (methane) → CCc1ccc(SC)[nH]1 + O (water); broken C-O in CSc1ccc(CO)[nH]1 332, C-H in C (methane) 438; formed C-C in CCc1ccc(SC)[nH]1 303, O-H in O (water) 496; ΔH 770 - 799 = -29 kJ/mol